# Computed conformers (isolated molecules, atoms numbered as in the SMILES, hydrogens last, machine-learned potential, ±0.4 kJ/mol)

## Cn1cc(O[C@]2(C)NC[C@@H]3CC[C@]3(C)O2)cn1

| conformer | shape | relative energy (kJ/mol) |
| --- | --- | --- |
| 1 | C3-C4-O5-C6 -39°; C4-O5-C6-C7 -60° | 0.00 |
| 2 | C3-C4-O5-C6 -47°; C4-O5-C6-C7 -55° | 7.23 |
| 3 | C3-C4-O5-C6 134°; C4-O5-C6-C7 -53° | 12.17 |
| 4 | C3-C4-O5-C6 133°; C4-O5-C6-C7 -53° | 12.31 |

## Cn1cc(O[C@]2(C)NC[C@@H]3CC[C@@]3(C)O2)cn1

| conformer | shape | relative energy (kJ/mol) |
| --- | --- | --- |
| 1 | C3-C4-O5-C6 -29°; C4-O5-C6-C7 -60° | 0.00 |
| 2 | C3-C4-O5-C6 -123°; C4-O5-C6-C7 54° | 3.97 |
| 3 | C3-C4-O5-C6 91°; C4-O5-C6-C7 -171° | 6.00 |
| 4 | C3-C4-O5-C6 -93°; C4-O5-C6-C7 -169° | 7.24 |

## Cc1ccc([C@H]2C=C2c2ccc(N)cc2)cc1

| conformer | shape | relative energy (kJ/mol) |
| --- | --- | --- |
| 1 | C4-C5-C6-C7 -33°; C7-C8-C9-C10 173°; C11-C12-N13-H27 -157° | 0.00 |
| 2 | C4-C5-C6-C7 151°; C7-C8-C9-C10 173°; C11-C12-N13-H27 -157° | 0.02 |
| 3 | C4-C5-C6-C7 -33°; C7-C8-C9-C10 -7°; C11-C12-N13-H27 -26° | 0.05 |
| 4 | C4-C5-C6-C7 149°; C7-C8-C9-C10 -7°; C11-C12-N13-H27 -158° | 0.10 |

## CC(=O)Oc1cnc(CO)nc1

| conformer | shape | relative energy (kJ/mol) |
| --- | --- | --- |
| 1 | C1-C2-O4-C5 178°; C2-O4-C5-C6 -131°; N7-C8-C9-O10 180°; C8-C9-O10-H19 -1°; hydrogen bond O10-H···N11 2.02 Å | 0.00 |
| 2 | C1-C2-O4-C5 -178°; C2-O4-C5-C6 -54°; N7-C8-C9-O10 -89°; C8-C9-O10-H19 179° | 20.20 |
| 3 | C1-C2-O4-C5 0°; C2-O4-C5-C6 91°; N7-C8-C9-O10 -178°; C8-C9-O10-H19 -4°; hydrogen bond O10-H···N11 2.03 Å | 21.48 |